Heats of reaction, computed (gas phase, 298.15 K, ±3 kJ/mol)

reaction	type	ΔH (kJ/mol)	ΔG (kJ/mol)	log10 K
CC(=C[N+](=O)[O-])CC#N + Cl ⇌ CC(CC#N)C(Cl)[N+](=O)[O-]	addition of hydrogen chloride to the C=C bond	-50.8	-6.1	1.1
CC(=C[N+](=O)[O-])CC#N + C ⇌ CC#N + CC(C)=C[N+](=O)[O-]	exchange of groups with methane	-5.7	-12.8	2.2
CC(=C[N+](=O)[O-])CC#N + ClCl ⇌ CC(=C[N+](=O)[O-])C(Cl)C#N + Cl	chlorination of a saturated carbon	-89.4	-87.7	15.4
CC(=C[N+](=O)[O-])CC#N + ClCl ⇌ N#CCC(=C[N+](=O)[O-])CCl + Cl	chlorination of a saturated carbon	-102.2	-101.2	17.7
O=[N+]([O-])C1CCCO1 + 3 [H][H] ⇌ NC1CCCO1 + 2 O	reduction of the nitro group with hydrogen	-443.5	-430.4	75.4
O=[N+]([O-])C1CCCO1 + ClCl ⇌ O=[N+]([O-])C1(Cl)CCCO1 + Cl	chlorination of a saturated carbon	-106.3	-103.6	18.1
O=[N+]([O-])C1CCCO1 + ClCl ⇌ O=[N+]([O-])C1CC(Cl)CO1 + Cl	chlorination of a saturated carbon	-115.6	-113.9	19.9
CC(=O)OCc1ccc(C)cc1 + ClCl ⇌ CC(=O)OC(Cl)c1ccc(C)cc1 + Cl	chlorination of a saturated carbon	-123.2	-121.0	21.2
CC(=O)OCc1ccc(C)cc1 + ClCl ⇌ Cc1ccc(COC(=O)CCl)cc1 + Cl	chlorination of a saturated carbon	-96.8	-92.4	16.2
CC(=O)OCc1ccc(C)cc1 + O ⇌ CC(=O)O + Cc1ccc(CO)cc1	hydrolysis of the C(=O)-O bond	17.5	9.8	-1.7
CC(=O)OCc1ccc(C)cc1 + ClCl ⇌ CC(=O)OCc1ccc(C)cc1Cl + Cl	chlorination of the aromatic ring	-123.6	-120.4	21.1
Nc1ccc(C=C=O)cc1 + C ⇌ C=C=O + Cc1ccc(N)cc1	exchange of groups with methane	15.2	7.5	-1.3
Nc1ccc(C=C=O)cc1 + ClCl ⇌ Nc1ccc(C=C=O)c(Cl)c1 + Cl	chlorination of the aromatic ring	-124.8	-120.9	21.2
Nc1ccc(C=C=O)cc1 + O[N+](=O)[O-] ⇌ Nc1ccc(C=C=O)c([N+](=O)[O-])c1 + O	nitration of the aromatic ring with nitric acid	-124.4	-114.9	20.1
Nc1ccc(C=C=O)cc1 + ClCl ⇌ Nc1ccc(C=C=O)cc1Cl + Cl	chlorination of the aromatic ring	-127.4	-124.4	21.8
C=CC1CCC(C=O)CC1 + Cl ⇌ O=CC1CCC(CCCl)CC1	addition of hydrogen chloride to the C=C bond	-59.1	-14.8	2.6
C=CC1CCC(C=O)CC1 + C ⇌ C=C + CC1CCC(C=O)CC1	exchange of groups with methane	19.7	16.9	-3.0
C=CC1CCC(C=O)CC1 + Cl ⇌ CC(Cl)C1CCC(C=O)CC1	addition of hydrogen chloride to the C=C bond	-72.3	-25.7	4.5
C=CC1CCC(C=O)CC1 + CO ⇌ C=CC1CCC(C(O)OC)CC1	addition of methanol to the carbonyl group	-48.3	6.5	-1.1
C=CCC(C=C)OC(C)=N + [H][H] ⇌ C=CCC(CC)OC(C)=N	hydrogenation of the C=C bond	-133.7	-97.9	17.2
C=CCC(C=C)OC(C)=N + C=CC=C ⇌ C=CC(CC1CC=CCC1)OC(C)=N	Diels-Alder reaction with 1,3-butadiene	-164.2	-100.3	17.6
C=CCC(C=C)OC(C)=N + BrBr ⇌ C=CC(CC(Br)CBr)OC(C)=N	addition of bromine to the C=C bond	-116.9	-64.6	11.3
C=CCC(C=C)OC(C)=N + O ⇌ C=CCC(CCO)OC(C)=N	addition of water to the C=C bond	-44.9	3.2	-0.6